Reaction enthalpies from bond strengths, computed (gas phase, 298.15 K, bond dissociation enthalpies in kJ/mol, machine-learned potential, ±1.9 kJ/mol):

O=C(C=CCS)CS + hydrogen ([H][H]) -> O=CCS + C=CCS: ΔH -1 kJ/mol
  broken: C-C in O=C(C=CCS)CS 405, H-H in hydrogen ([H][H]) 435
  formed: C-H in O=CCS 375, C-H in C=CCS 466